## Vibrations, calculated (isolated molecules, harmonic)

### O=S(=O)(C1CCCCC1)[C@@H]1CCCO1, C10H18O3S

Harmonic vibrations (cm^-1): 32, 46, 66, 104, 116, 179, 224, 230, 246, 252, 262, 326, 358, 374, 437, 454, 491, 539, 597, 608, 706, 751, 784, 805, 843, 867, 867, 907, 910, 914, 943, 943, 959, 966, 1027, 1054, 1058, 1071, 1098, 1108, 1117, 1124, 1160, 1172, 1210, 1216, 1227, 1240, 1262, 1291, 1296, 1305, 1309, 1317, 1336, 1344, 1351, 1358, 1369, 1379, 1390, 1391, 1397, 1398, 1490, 1492, 1493, 1496, 1501, 1506, 1514, 1528, 3021, 3023, 3028, 3040, 3040, 3057, 3067, 3073, 3081, 3082, 3086, 3086, 3095, 3106, 3108, 3128, 3138, 3149
Zero-point energy: 735 kJ/mol
Entropy at 298.15 K (vibrations below 60 cm^-1 counted as 60): 484.2 J/(mol K)
Rotational constants (GHz): 1.315, 0.384, 0.358

### O=S(=O)([C@@H]1CCCCCOC1)[C@@H]1CN[C@H]2CCCCCN[C@@H]2C1, C17H32N2O3S

Harmonic vibrations (cm^-1): 19, 29, 49, 63, 94, 96, 133, 145, 153, 182, 192, 212, 215, 226, 240, 250, 284, 288, 292, 296, 304, 319, 325, 371, 393, 399, 426, 443, 458, 472, 492, 507, 523, 526, 534, 567, 619, 624, 673, 740, 745, 753, 762, 803, 823, 830, 844, 849, 870, 875, 890, 907, 915, 935, 947, 968, 983, 993, 1006, 1011, 1028, 1055, 1072, 1081, 1085, 1103, 1104, 1118, 1133, 1136, 1148, 1149, 1150, 1153, 1160, 1168, 1170, 1188, 1206, 1212, 1232, 1236, 1252, 1259, 1273, 1275, 1295, 1300, 1306, 1308, 1312, 1317, 1321, 1338, 1339, 1345, 1350, 1365, 1371, 1374, 1379, 1384, 1390, 1394, 1396, 1398, 1400, 1407, 1408, 1410, 1412, 1427, 1479, 1486, 1488, 1491, 1493, 1493, 1499, 1502, 1502, 1504, 1506, 1507, 1521, 1536, 1542, 2982, 2996, 3000, 3013, 3016, 3019, 3028, 3030, 3032, 3034, 3039, 3040, 3052, 3053, 3055, 3056, 3064, 3064, 3067, 3072, 3075, 3078, 3082, 3084, 3096, 3103, 3104, 3124, 3125, 3142, 3496, 3532
Zero-point energy: 1303 kJ/mol
Entropy at 298.15 K (vibrations below 60 cm^-1 counted as 60): 635.9 J/(mol K)
Rotational constants (GHz): 0.455, 0.128, 0.114

### O=S(=O)([C@@H]1CCCCSCC1)[C@@H]1CCCC[C@@H]2NCS[C@@H]2C1, C16H29NO2S3

Harmonic vibrations (cm^-1): 10, 26, 37, 59, 64, 97, 116, 137, 154, 178, 188, 205, 214, 226, 234, 242, 247, 254, 270, 315, 319, 344, 348, 370, 375, 398, 405, 452, 461, 475, 501, 525, 535, 556, 592, 640, 653, 698, 700, 705, 728, 741, 785, 795, 806, 830, 837, 856, 873, 876, 885, 889, 931, 938, 954, 966, 992, 1009, 1024, 1028, 1046, 1049, 1075, 1081, 1087, 1112, 1117, 1121, 1135, 1139, 1149, 1159, 1171, 1177, 1192, 1195, 1206, 1209, 1216, 1251, 1257, 1266, 1271, 1278, 1289, 1293, 1295, 1318, 1326, 1331, 1333, 1347, 1351, 1356, 1362, 1375, 1376, 1383, 1386, 1392, 1395, 1403, 1404, 1411, 1414, 1466, 1474, 1477, 1482, 1485, 1486, 1491, 1496, 1499, 1508, 1508, 1512, 1522, 3018, 3019, 3023, 3024, 3038, 3040, 3044, 3044, 3047, 3048, 3052, 3058, 3059, 3065, 3066, 3066, 3073, 3075, 3076, 3084, 3088, 3100, 3100, 3102, 3106, 3118, 3124, 3145, 3489
Zero-point energy: 1175 kJ/mol
Entropy at 298.15 K (vibrations below 60 cm^-1 counted as 60): 641.3 J/(mol K)
Rotational constants (GHz): 0.447, 0.114, 0.105

### O=S(=O)([C@@H]1CCCCSCC1)[C@@H]1CCCC[C@H]2NCS[C@@H]2C1, C16H29NO2S3

Harmonic vibrations (cm^-1): 31, 42, 50, 74, 89, 96, 126, 129, 149, 180, 190, 199, 207, 213, 243, 250, 254, 261, 301, 303, 327, 343, 354, 367, 393, 396, 427, 434, 444, 462, 474, 498, 526, 557, 593, 640, 656, 689, 700, 706, 722, 734, 780, 795, 820, 829, 836, 844, 864, 871, 877, 934, 940, 944, 966, 968, 995, 996, 1004, 1028, 1040, 1043, 1084, 1096, 1102, 1118, 1121, 1123, 1137, 1140, 1151, 1159, 1167, 1189, 1206, 1214, 1220, 1230, 1235, 1243, 1250, 1267, 1279, 1281, 1286, 1298, 1306, 1315, 1319, 1330, 1337, 1349, 1356, 1366, 1372, 1375, 1376, 1390, 1392, 1398, 1399, 1401, 1412, 1415, 1416, 1461, 1471, 1482, 1484, 1486, 1488, 1495, 1497, 1502, 1502, 1510, 1519, 1527, 3014, 3020, 3023, 3029, 3031, 3036, 3038, 3041, 3043, 3049, 3058, 3062, 3066, 3070, 3070, 3075, 3077, 3079, 3080, 3082, 3083, 3091, 3096, 3101, 3102, 3114, 3129, 3154, 3477
Zero-point energy: 1176 kJ/mol
Entropy at 298.15 K (vibrations below 60 cm^-1 counted as 60): 634.4 J/(mol K)
Rotational constants (GHz): 0.364, 0.174, 0.152